**Effects of one substituent (calculated, isolated molecules, 298.15 K, from a machine-learned potential, ±2 kJ/mol)**

Bond dissociation enthalpy:

| substituent | molecule | product | bond dissociation enthalpy (kJ/mol) |
| --- | --- | --- | --- |
| phenyl | CS(=O)(=O)OCCCc1ccccc1 | [CH2]COS(C)(=O)=O + [CH2]c1ccccc1 | 335.0 |
| formyl | CS(=O)(=O)OCCCC=O | [CH2]COS(C)(=O)=O + [CH2]C=O | 358.4 |
| acetamido | CC(=O)NCCCOS(C)(=O)=O | [CH2]NC(C)=O + [CH2]COS(C)(=O)=O | 370.1 |
| methoxy | COCCCOS(C)(=O)=O | [CH2]OC + [CH2]COS(C)(=O)=O | 373.8 |
| methyl | CCCCOS(C)(=O)=O | [CH2]C + [CH2]COS(C)(=O)=O | 377.3 |
| hydroxy | CS(=O)(=O)OCCCO | [CH2]COS(C)(=O)=O + [CH2]O | 379.8 |
| H | CCCOS(C)(=O)=O | [CH3] + [CH2]COS(C)(=O)=O | 381.4 |
| benzyl | CS(=O)(=O)OCCCCc1ccccc1 | [CH2]COS(C)(=O)=O + [CH2]Cc1ccccc1 | 384.4 |

| substituent | molecule | product | bond dissociation enthalpy (kJ/mol) |
| --- | --- | --- | --- |
| bromo | CCC(C)CBr | [CH2]C + C[CH]CBr | 352.7 |
| tert-butyl | CCC(C)CC(C)(C)C | [CH2]C + C[CH]CC(C)(C)C | 353.6 |
| methylsulfonyl | CCC(C)CS(C)(=O)=O | [CH2]C + C[CH]CS(C)(=O)=O | 354.0 |
| methylthio | CCC(C)CSC | [CH2]C + C[CH]CSC | 358.1 |
| mercapto | CCC(C)CS | [CH2]C + C[CH]CS | 359.5 |
| hydroxymethyl | CCC(C)CCO | [CH2]C + C[CH]CCO | 359.7 |
| isopropyl | CCC(C)CC(C)C | [CH2]C + C[CH]CC(C)C | 359.9 |
| chloro | CCC(C)CCl | [CH2]C + C[CH]CCl | 360.7 |
| methyl | CCC(C)CC | [CH2]C + C[CH]CC | 360.7 |
| dimethylamino | CCC(C)CN(C)C | [CH2]C + C[CH]CN(C)C | 362.1 |
| H | CCC(C)C | [CH2]C + C[CH]C | 362.7 |
| formyl | CCC(C)CC=O | [CH2]C + C[CH]CC=O | 363.3 |
| acetyl | CCC(C)CC(C)=O | [CH2]C + C[CH]CC(C)=O | 364.1 |
| vinyl | C=CCC(C)CC | C=CC[CH]C + [CH2]C | 365.2 |
| methoxycarbonyl | CCC(C)CC(=O)OC | [CH2]C + C[CH]CC(=O)OC | 365.5 |
| nitro | CCC(C)C[N+](=O)[O-] | [CH2]C + C[CH]C[N+](=O)[O-] | 365.7 |
| acetamido | CCC(C)CNC(C)=O | [CH2]C + C[CH]CNC(C)=O | 366.7 |
| fluoro | CCC(C)CF | [CH2]C + C[CH]CF | 366.8 |
| methoxy | CCC(C)COC | [CH2]C + C[CH]COC | 367.4 |
| ethynyl | C#CCC(C)CC | C#CC[CH]C + [CH2]C | 369.5 |

Oxime formation with NO:

| substituent | molecule | product | reaction enthalpy (kJ/mol) |
| --- | --- | --- | --- |
| cyano | CC(=O)OC(=O)CCC(=O)C#N | CC(=O)OC(=O)CCC(C#N)=NO + O | -55.8 |
| carboxy | CC(=O)OC(=O)CCC(=O)C(=O)O | CC(=O)OC(=O)CCC(=NO)C(=O)O + O | -55.1 |
| difluoromethyl | CC(=O)OC(=O)CCC(=O)C(F)F | CC(=O)OC(=O)CCC(=NO)C(F)F + O | -53.2 |
| H | CC(=O)OC(=O)CCC=O | CC(=O)OC(=O)CCC=NO + O | -46.2 |
| allyl | C=CCC(=O)CCC(=O)OC(C)=O | C=CCC(CCC(=O)OC(C)=O)=NO + O | -41.5 |
| 4-cyanophenyl | CC(=O)OC(=O)CCC(=O)c1ccc(C#N)cc1 | CC(=O)OC(=O)CCC(=NO)c1ccc(C#N)cc1 + O | -40.5 |
| methyl | CC(=O)CCC(=O)OC(C)=O | CC(=O)OC(=O)CCC(C)=NO + O | -31.6 |
| tert-butyl | CC(=O)OC(=O)CCC(=O)C(C)(C)C | CC(=O)OC(=O)CCC(=NO)C(C)(C)C + O | -25.9 |